Reaction energies, calculated (isolated molecules, 298.15 K, ±2 kJ/mol):

reaction,type,heat of reaction (kJ/mol),Gibbs energy of reaction (kJ/mol),log10 K
CCCN=CCC(N)=O + C → CC + CCN=CCC(N)=O,exchange of groups with methane,12,8,-1.4
CCCN=CCC(N)=O + ClCl → CCC(Cl)N=CCC(N)=O + Cl,chlorination of a saturated carbon,-128,-125,21.9
CO[SiH2]C1CCC1 + [H][H] → CCC(C)[SiH2]OC,opening of the four-membered ring with hydrogen,-145,-115,20.1
CO[SiH2]C1CCC1 + [H][H] → CCCC[SiH2]OC,opening of the four-membered ring with hydrogen,-151,-121,21.3